# Reaction enthalpies from bond strengths, computed (gas phase, 298.15 K, bond dissociation enthalpies in kJ/mol, machine-learned potential, ±2 kJ/mol)

COC(=O)N1CCC(CN)C1 + C → CC(=O)N1CCC(CN)C1 + CO
Broken: C-O in COC(=O)N1CCC(CN)C1 413, C-H in C 438
Formed: C-C in CC(=O)N1CCC(CN)C1 367, O-H in CO 438
ΔH = 851 - 805 = 46 kJ/mol

CC(=O)NC1CCC(C(C)C)C1 + C → CC(=O)NC1CCC(C)C1 + CCC
Broken: C-C in CC(=O)NC1CCC(C(C)C)C1 352, C-H in C 438
Formed: C-C in CC(=O)NC1CCC(C)C1 360, C-H in CCC 412
ΔH = 790 - 772 = 18 kJ/mol

CCCC(=O)NCCN + S → NCS + CCCC(=O)NC
Broken: C-C in CCCC(=O)NCCN 325, S-H in S 380
Formed: C-S in NCS 289, C-H in CCCC(=O)NC 392
ΔH = 705 - 681 = 24 kJ/mol